Computed geometry (isolated molecules, Å, at the energy minimum)

c1ccc(CNc2ccnc3ccccc23)cc1, C16H14N2:

Rotational constants (GHz): 0.984, 0.199, 0.176

32
c1ccc(CNc2ccnc3ccccc23)cc1 C16H14N2
C -0.61 4.83 -1.30
C -0.06 4.64 -0.05
C -0.25 3.43 0.63
C -1.00 2.41 0.05
C -1.19 1.10 0.76
N -0.39 0.08 0.11
C -0.31 -1.19 0.64
C -1.15 -1.63 1.64
C -1.03 -2.94 2.12
N -0.15 -3.82 1.70
C 0.69 -3.41 0.70
C 1.65 -4.34 0.23
C 2.52 -4.01 -0.77
C 2.46 -2.73 -1.36
C 1.55 -1.81 -0.93
C 0.65 -2.12 0.12
C -1.56 2.61 -1.22
C -1.37 3.81 -1.89
H -0.47 5.76 -1.83
H 0.53 5.42 0.41
H 0.18 3.28 1.61
H -2.24 0.80 0.71
H -0.92 1.21 1.81
H 0.45 0.42 -0.33
H -1.90 -0.98 2.08
H -1.69 -3.28 2.90
H 1.66 -5.31 0.70
H 3.25 -4.73 -1.12
H 3.14 -2.48 -2.17
H 1.50 -0.84 -1.41
H -2.14 1.82 -1.67
H -1.80 3.96 -2.87

c1ccc(CNc2ccnnc2)cc1, C11H11N3:

Rotational constants (GHz): 1.612, 0.378, 0.356

25
c1ccc(CNc2ccnnc2)cc1 C11H11N3
C -2.46 2.50 -0.24
C -2.49 2.01 1.06
C -1.92 0.77 1.34
C -1.33 0.01 0.33
C -0.76 -1.35 0.68
N 0.22 -1.82 -0.28
C 1.50 -1.33 -0.29
C 1.90 -0.18 0.36
C 3.23 0.20 0.22
N 4.14 -0.47 -0.48
N 3.76 -1.58 -1.11
C 2.51 -1.99 -1.02
C -1.31 0.51 -0.96
C -1.87 1.75 -1.25
H -2.89 3.47 -0.47
H -2.94 2.59 1.85
H -1.93 0.40 2.36
H -1.56 -2.08 0.71
H -0.33 -1.30 1.68
H 0.12 -2.77 -0.58
H 1.22 0.43 0.94
H 3.60 1.09 0.71
H 2.28 -2.90 -1.57
H -0.84 -0.07 -1.75
H -1.84 2.13 -2.26

c1ccc(CNc2cnc3c(c2)C[C@@H]2CCS[C@@H]32)nc1, C16H17N3S:

Rotational constants (GHz): 1.266, 0.103, 0.098

37
c1ccc(CNc2cnc3c(c2)C[C@@H]2CCS[C@@H]32)nc1 C16H17N3S
C -2.77 -5.47 2.66
C -1.52 -5.97 2.29
C -0.62 -5.12 1.67
C -0.98 -3.80 1.45
C -0.01 -2.83 0.82
N -0.72 -1.77 0.16
C -0.05 -0.62 -0.23
C 1.35 -0.58 -0.34
N 2.04 0.50 -0.75
C 1.33 1.57 -1.05
C -0.07 1.64 -0.97
C -0.77 0.53 -0.56
C -0.55 3.03 -1.37
C 0.73 3.83 -1.11
C 1.09 5.17 -1.70
C 2.58 5.36 -1.32
S 3.36 3.69 -1.10
C 1.82 2.88 -1.58
N -2.18 -3.31 1.79
C -3.05 -4.14 2.38
H -3.51 -6.10 3.13
H -1.27 -7.01 2.48
H 0.36 -5.48 1.36
H 0.63 -3.37 0.12
H 0.65 -2.45 1.62
H -1.63 -1.62 0.58
H 1.94 -1.45 -0.09
H -1.85 0.53 -0.48
H -0.82 3.05 -2.43
H -1.41 3.37 -0.80
H 0.84 3.90 -0.02
H 0.98 5.14 -2.79
H 0.49 5.99 -1.32
H 3.13 5.92 -2.08
H 2.67 5.89 -0.37
H 1.79 2.83 -2.68
H -4.00 -3.72 2.64